# Calculated enthalpies of isomers (gas phase, 298.15 K)

## C9H15F (±0.8 kJ/mol)

{"isomer": "F[C@@]12CCCC[C@@H]1CCC2", "enthalpy_above_the_lowest_of_these_kj_per_mol": 0.0}
{"isomer": "F[C@@]12CCCC[C@H]1CCC2", "enthalpy_above_the_lowest_of_these_kj_per_mol": 1.0}

## C6H10F3N (±0.8 kJ/mol)

{"isomer": "CN(/C=C\\C(F)F)CCF", "enthalpy_above_the_lowest_of_these_kj_per_mol": 20.7}
{"isomer": "CN(/C=C/C(F)F)CCF", "enthalpy_above_the_lowest_of_these_kj_per_mol": 0.0}

## C13H9ClS (±3 kJ/mol)

{"isomer": "Clc1ccc(C=C=Cc2cccs2)cc1", "enthalpy_above_the_lowest_of_these_kj_per_mol": 0.0}
{"isomer": "C#CCc1ccc(-c2ccc(Cl)cc2)s1", "enthalpy_above_the_lowest_of_these_kj_per_mol": 21.7}
{"isomer": "Clc1ccc(C#CCc2cccs2)cc1", "enthalpy_above_the_lowest_of_these_kj_per_mol": 19.9}

## C6H15NSSi (±0.8 kJ/mol)

{"isomer": "CS[N@@]1C[C@@H]1[Si](C)(C)C", "enthalpy_above_the_lowest_of_these_kj_per_mol": 0.0}
{"isomer": "CS[N@@]1C[C@H]1[Si](C)(C)C", "enthalpy_above_the_lowest_of_these_kj_per_mol": 0.0}

## C5H7N (±1.2 kJ/mol)

{"isomer": "C1=N[C@@H]1C1CC1", "enthalpy_above_the_lowest_of_these_kj_per_mol": 190.2}
{"isomer": "C=CC1=C[C@@H]1N", "enthalpy_above_the_lowest_of_these_kj_per_mol": 193.9}
{"isomer": "CC#C[C@@H]1CN1", "enthalpy_above_the_lowest_of_these_kj_per_mol": 175.1}
{"isomer": "C#CC[C@@H]1CN1", "enthalpy_above_the_lowest_of_these_kj_per_mol": 187.0}
{"isomer": "N#CCC1CC1", "enthalpy_above_the_lowest_of_these_kj_per_mol": 9.4}
{"isomer": "C#C[C@@H]1CCN1", "enthalpy_above_the_lowest_of_these_kj_per_mol": 186.7}
{"isomer": "C=CC[C@@H]1C=N1", "enthalpy_above_the_lowest_of_these_kj_per_mol": 167.3}
{"isomer": "C=C(C)[C@@H]1C=N1", "enthalpy_above_the_lowest_of_these_kj_per_mol": 148.8}
{"isomer": "N#CC1CCC1", "enthalpy_above_the_lowest_of_these_kj_per_mol": 0.2}
{"isomer": "C[C@@H]1C[C@@H]1C#N", "enthalpy_above_the_lowest_of_these_kj_per_mol": 0.0}
{"isomer": "C#CN1C[C@@H]1C", "enthalpy_above_the_lowest_of_these_kj_per_mol": 214.9}
{"isomer": "C#CCN1CC1", "enthalpy_above_the_lowest_of_these_kj_per_mol": 219.0}

## C10H17NO (±0.9 kJ/mol)

{"isomer": "C=C(CN)CO/C=C/C1CCC1", "enthalpy_above_the_lowest_of_these_kj_per_mol": 0.0}
{"isomer": "C=C(CN)CO/C=C\\C1CCC1", "enthalpy_above_the_lowest_of_these_kj_per_mol": 3.8}

## C15H18NOP (±3 kJ/mol)

{"isomer": "C=C[C@@H](OC/C=C/c1ccc(C#N)cc1)P(C)C", "enthalpy_above_the_lowest_of_these_kj_per_mol": 192.7}
{"isomer": "CNc1c(C(=O)CP(C)C)ccc2ccccc12", "enthalpy_above_the_lowest_of_these_kj_per_mol": 0.0}

## C14H24N4O2S (±1.3 kJ/mol)

{"isomer": "CCO[C@@H](CC[C@@H]1CC[C@@H](NNCO)S1)c1cccnn1", "enthalpy_above_the_lowest_of_these_kj_per_mol": 13.5}
{"isomer": "CCO[C@@H](CC[C@H]1CC[C@H](NNCO)S1)c1cccnn1", "enthalpy_above_the_lowest_of_these_kj_per_mol": 7.5}
{"isomer": "CCO[C@@H](CC[C@@H]1CC[C@H](NNCO)S1)c1cccnn1", "enthalpy_above_the_lowest_of_these_kj_per_mol": 0.0}
{"isomer": "CCO[C@@H](CC[C@H]1CC[C@@H](NNCO)S1)c1cccnn1", "enthalpy_above_the_lowest_of_these_kj_per_mol": 1.8}